Effects of one substituent, computed (isolated molecules, 298.15 K, machine-learned potential, ±0.02 eV):

**Addition of hydrogen cyanide to the carbonyl group with C#N**

substituent: molecule, product, reaction enthalpy (eV)
fluoro: CC(C)c1cccc(C(=O)CF)c1, CC(C)c1cccc(C(O)(C#N)CF)c1, -0.494
tert-butyl: CC(C)c1cccc(C(=O)CC(C)(C)C)c1, CC(C)c1cccc(C(O)(C#N)CC(C)(C)C)c1, -0.296
dimethylamino: CC(C)c1cccc(C(=O)CN(C)C)c1, CC(C)c1cccc(C(O)(C#N)CN(C)C)c1, -0.496
methoxy: COCC(=O)c1cccc(C(C)C)c1, COCC(O)(C#N)c1cccc(C(C)C)c1, -0.506
methylthio: CSCC(=O)c1cccc(C(C)C)c1, CSCC(O)(C#N)c1cccc(C(C)C)c1, -0.421
acetamido: CC(=O)NCC(=O)c1cccc(C(C)C)c1, CC(=O)NCC(O)(C#N)c1cccc(C(C)C)c1, -0.439
nitro: CC(C)c1cccc(C(=O)C[N+](=O)[O-])c1, CC(C)c1cccc(C(O)(C#N)C[N+](=O)[O-])c1, -0.438
vinyl: C=CCC(=O)c1cccc(C(C)C)c1, C=CCC(O)(C#N)c1cccc(C(C)C)c1, -0.427
methylsulfonyl: CC(C)c1cccc(C(=O)CS(C)(=O)=O)c1, CC(C)c1cccc(C(O)(C#N)CS(C)(=O)=O)c1, -0.403
carbamoyl: CC(C)c1cccc(C(=O)CC(N)=O)c1, CC(C)c1cccc(C(O)(C#N)CC(N)=O)c1, -0.418
hydroxymethyl: CC(C)c1cccc(C(=O)CCO)c1, CC(C)c1cccc(C(O)(C#N)CCO)c1, -0.320
cyclopropyl: CC(C)c1cccc(C(=O)CC2CC2)c1, CC(C)c1cccc(C(O)(C#N)CC2CC2)c1, -0.446
cyano: CC(C)c1cccc(C(=O)CC#N)c1, CC(C)c1cccc(C(O)(C#N)CC#N)c1, -0.355
methoxycarbonyl: COC(=O)CC(=O)c1cccc(C(C)C)c1, COC(=O)CC(O)(C#N)c1cccc(C(C)C)c1, -0.463
phenyl: CC(C)c1cccc(C(=O)Cc2ccccc2)c1, CC(C)c1cccc(C(O)(C#N)Cc2ccccc2)c1, -0.456
trifluoromethyl: CC(C)c1cccc(C(=O)CC(F)(F)F)c1, CC(C)c1cccc(C(O)(C#N)CC(F)(F)F)c1, -0.319
aminomethyl: CC(C)c1cccc(C(=O)CCN)c1, CC(C)c1cccc(C(O)(C#N)CCN)c1, -0.490
hydroxy: CC(C)c1cccc(C(=O)CO)c1, CC(C)c1cccc(C(O)(C#N)CO)c1, -0.363
amino: CC(C)c1cccc(C(=O)CN)c1, CC(C)c1cccc(C(O)(C#N)CN)c1, -0.503
ethyl: CCCC(=O)c1cccc(C(C)C)c1, CCCC(O)(C#N)c1cccc(C(C)C)c1, -0.393
ethynyl: C#CCC(=O)c1cccc(C(C)C)c1, C#CCC(O)(C#N)c1cccc(C(C)C)c1, -0.409
bromo: CC(C)c1cccc(C(=O)CBr)c1, CC(C)c1cccc(C(O)(C#N)CBr)c1, -0.433
methyl: CCC(=O)c1cccc(C(C)C)c1, CCC(O)(C#N)c1cccc(C(C)C)c1, -0.389
chloro: CC(C)c1cccc(C(=O)CCl)c1, CC(C)c1cccc(C(O)(C#N)CCl)c1, -0.464
H: CC(=O)c1cccc(C(C)C)c1, CC(C)c1cccc(C(C)(O)C#N)c1, -0.353
mercapto: CC(C)c1cccc(C(=O)CS)c1, CC(C)c1cccc(C(O)(C#N)CS)c1, -0.480
carboxy: CC(C)c1cccc(C(=O)CC(=O)O)c1, CC(C)c1cccc(C(O)(C#N)CC(=O)O)c1, -0.440
isopropyl: CC(C)CC(=O)c1cccc(C(C)C)c1, CC(C)CC(O)(C#N)c1cccc(C(C)C)c1, -0.323
acetoxy: CC(=O)OCC(=O)c1cccc(C(C)C)c1, CC(=O)OCC(O)(C#N)c1cccc(C(C)C)c1, -0.444

**Bond dissociation enthalpy**

substituent: molecule, product, bond dissociation enthalpy (eV)
cyclopropyl: C=CC(OC(=O)CCCO)C1CC1, C=CC([O])C1CC1 + O=[C]CCCO, 4.410
dimethylamino: C=CC(OC(=O)CCCO)N(C)C, C=CC([O])N(C)C + O=[C]CCCO, 4.409
H: C=CCOC(=O)CCCO, C=CC[O] + O=[C]CCCO, 4.369
2-oxopropyl: C=CC(CC(C)=O)OC(=O)CCCO, C=CC([O])CC(C)=O + O=[C]CCCO, 4.346
nitro: C=CC(OC(=O)CCCO)[N+](=O)[O-], C=CC([O])[N+](=O)[O-] + O=[C]CCCO, 4.391
4-chlorophenyl: C=CC(OC(=O)CCCO)c1ccc(Cl)cc1, C=CC([O])c1ccc(Cl)cc1 + O=[C]CCCO, 4.433
formyl: C=CC(C=O)OC(=O)CCCO, C=CC([O])C=O + O=[C]CCCO, 4.375

H: COCC(C)=O, [CH2]OC + C[C]=O, 3.419
nitro: COCC(=O)C[N+](=O)[O-], [CH2]OC + O=[C]C[N+](=O)[O-], 3.546
chloro: COCC(=O)CCl, [CH2]OC + O=[C]CCl, 3.409
acetyl: COCC(=O)CC(C)=O, [CH2]OC + CC(=O)C[C]=O, 3.504
methoxy: COCC(=O)COC, [CH2]OC + COC[C]=O, 3.383
bromo: COCC(=O)CBr, [CH2]OC + O=[C]CBr, 3.405
hydroxy: COCC(=O)CO, [CH2]OC + O=[C]CO, 3.547
methoxycarbonyl: COCC(=O)CC(=O)OC, [CH2]OC + COC(=O)C[C]=O, 3.521
mercapto: COCC(=O)CS, [CH2]OC + O=[C]CS, 3.444
benzyl: COCC(=O)CCc1ccccc1, [CH2]OC + O=[C]CCc1ccccc1, 3.447
hydroxymethyl: COCC(=O)CCO, [CH2]OC + O=[C]CCO, 3.476
acetoxy: COCC(=O)COC(C)=O, [CH2]OC + CC(=O)OC[C]=O, 3.478
oxiranyl: COCC(=O)CC1CO1, [CH2]OC + O=[C]CC1CO1, 3.449
amino: COCC(=O)CN, [CH2]OC + NC[C]=O, 3.409
phenyl: COCC(=O)Cc1ccccc1, [CH2]OC + O=[C]Cc1ccccc1, 3.462
methyl: CCC(=O)COC, CC[C]=O + [CH2]OC, 3.426
isopropyl: COCC(=O)CC(C)C, [CH2]OC + CC(C)C[C]=O, 3.416
carboxy: COCC(=O)CC(=O)O, [CH2]OC + O=[C]CC(=O)O, 3.532
cyano: COCC(=O)CC#N, [CH2]OC + N#CC[C]=O, 3.543
methylsulfonyl: COCC(=O)CS(C)(=O)=O, [CH2]OC + CS(=O)(=O)C[C]=O, 3.576
carbamoyl: COCC(=O)CC(N)=O, [CH2]OC + NC(=O)C[C]=O, 3.469
aminomethyl: COCC(=O)CCN, [CH2]OC + NCC[C]=O, 3.447
ethyl: CCCC(=O)COC, CCC[C]=O + [CH2]OC, 3.421
formyl: COCC(=O)CC=O, [CH2]OC + O=[C]CC=O, 3.501
acetamido: COCC(=O)CNC(C)=O, [CH2]OC + CC(=O)NC[C]=O, 3.538
fluoro: COCC(=O)CF, [CH2]OC + O=[C]CF, 3.436
cyclopropyl: COCC(=O)CC1CC1, [CH2]OC + O=[C]CC1CC1, 3.408
ethynyl: C#CCC(=O)COC, C#CC[C]=O + [CH2]OC, 3.459
trifluoromethyl: COCC(=O)CC(F)(F)F, [CH2]OC + O=[C]CC(F)(F)F, 3.455
methylthio: COCC(=O)CSC, [CH2]OC + CSC[C]=O, 3.466
tert-butyl: COCC(=O)CC(C)(C)C, [CH2]OC + CC(C)(C)C[C]=O, 3.372
vinyl: C=CCC(=O)COC, C=CC[C]=O + [CH2]OC, 3.423
dimethylamino: COCC(=O)CN(C)C, [CH2]OC + CN(C)C[C]=O, 3.326